## Calculated reaction enthalpies from bond strengths (isolated molecules, 298.15 K, bond dissociation enthalpies in kcal/mol, ±0.6 kcal/mol)

CC1CC(Cc2ccccc2)CO1 + OO -> CC1CC(O)CO1 + OCc1ccccc1
Broken: C-C in CC1CC(Cc2ccccc2)CO1 75.6, O-O in OO 50.1
Formed: C-O in CC1CC(O)CO1 94.2, C-O in OCc1ccccc1 81.3
ΔH = 125.7 - 175.5 = -49.8 kcal/mol